Computed forces (±0.9 kJ/mol/Å), one bond to hydrogen stretched or pressed. Atoms in the order of the SMILES, hydrogens last

| molecule | bond | relaxed length (Å) | length (Å) | force on H, away from its neighbour (kJ/mol/Å) | energy above the relaxed shape (kJ/mol) |
| --- | --- | --- | --- | --- | --- |
| O[C@@H]1CC[C@H](OC(F)(F)F)C1 | C11–H19 | 1.088 | 1.305 | -388.3 | 51.7 |
| CSCN(C=O)CS(C)(=O)=O | C1–H12 | 1.087 | 0.956 | 626.0 | 35.9 |
| CC(C)/C=N/OC(=O)CCC(=O)O | C4–H21 | 1.089 | 1.307 | -382.9 | 51.3 |